**Conformers (calculated, gas phase, atoms numbered as in the SMILES, hydrogens last, from a machine-learned potential, ±0.1 kcal/mol)**

NC(=O)c1ccc(C(=O)O)c(Br)c1:

{"conformer": "1", "shape": "H14-N1-C2-O3 9°; N1-C2-C4-C5 161°; C6-C7-C8-O9 -150°; C7-C8-O10-H18 -178°", "energy_above_the_lowest_kcal_per_mol": 0.00}
{"conformer": "2", "shape": "H14-N1-C2-O3 -161°; N1-C2-C4-C5 21°; C6-C7-C8-O9 18°; C7-C8-O10-H18 -7°", "energy_above_the_lowest_kcal_per_mol": 2.59}
{"conformer": "3", "shape": "H14-N1-C2-O3 160°; N1-C2-C4-C5 161°; C6-C7-C8-O9 22°; C7-C8-O10-H18 -7°", "energy_above_the_lowest_kcal_per_mol": 3.04}
{"conformer": "4", "shape": "H14-N1-C2-O3 161°; N1-C2-C4-C5 161°; C6-C7-C8-O9 125°; C7-C8-O10-H18 -7°", "energy_above_the_lowest_kcal_per_mol": 5.02}

N#Cc1ccc(CC[C@@H](Br)C(F)(F)F)cc1:

{"conformer": "1", "shape": "C5-C6-C7-C8 73°; C6-C7-C8-C9 58°; C7-C8-C9-Br10 65°; C8-C9-C11-F12 61°", "energy_above_the_lowest_kcal_per_mol": 0.00}
{"conformer": "2", "shape": "C5-C6-C7-C8 -96°; C6-C7-C8-C9 180°; C7-C8-C9-Br10 67°; C8-C9-C11-F12 -180°", "energy_above_the_lowest_kcal_per_mol": 1.11}
{"conformer": "3", "shape": "C5-C6-C7-C8 86°; C6-C7-C8-C9 172°; C7-C8-C9-Br10 -65°; C8-C9-C11-F12 170°", "energy_above_the_lowest_kcal_per_mol": 1.80}
{"conformer": "4", "shape": "C5-C6-C7-C8 -66°; C6-C7-C8-C9 -58°; C7-C8-C9-Br10 168°; C8-C9-C11-F12 66°", "energy_above_the_lowest_kcal_per_mol": 1.91}
{"conformer": "5", "shape": "C5-C6-C7-C8 109°; C6-C7-C8-C9 -66°; C7-C8-C9-Br10 84°; C8-C9-C11-F12 -179°", "energy_above_the_lowest_kcal_per_mol": 3.05}